Conformers, computed (gas phase, atoms numbered as in the SMILES, hydrogens last, from a machine-learned potential, ±0.1 kcal/mol):

C1C[C@H]2CCS[C@H]3CCC[C@H]3[C@@H]2C1:

conformer: shape; energy above the lowest (kcal/mol)
1: differs in other angles; 0.00
2: differs in other angles; 0.05
3: differs in other angles; 3.54

C1C[C@H]2CCS[C@H]3CCC[C@@H]3[C@H]2C1:

1: differs in other angles; 0.00
2: differs in other angles; 1.94
3: differs in other angles; 2.13

C1C[C@H]2CCSC[C@H]2C[C@H]2OCO[C@@H]2C1:

conformer: shape | energy above the lowest (kcal/mol)
1: C2 on C3 equatorial; C9 on C8 axial | 0.00
2: differs in other angles | 3.97
3: differs in other angles | 5.18
4: differs in other angles | 5.30